Vibrations, computed (isolated molecules, harmonic)

N[C@](O)(F)Cc1cccs1, C6H8FNOS

Vibrational wavenumbers, cm⁻¹: 24, 82, 99, 231, 256, 265, 339, 363, 384, 488, 492, 523, 572, 588, 645, 708, 738, 765, 794, 837, 852, 872, 910, 920, 1006, 1064, 1080, 1098, 1153, 1189, 1236, 1292, 1328, 1390, 1402, 1457, 1476, 1481, 1582, 1657, 3069, 3127, 3215, 3229, 3258, 3531, 3626, 3795
Zero-point energy: 361.8 kJ/mol
Entropy at 298.15 K (vibrations below 60 cm^-1 counted as 60): 406.2 J/(mol K)
Rotational constants (GHz): 2.538, 0.743, 0.664

CC[P@](CC(C)C)c1nccc2cc(OC(F)(F)F)ccc12, C16H19F3NOP

Vibrational wavenumbers, cm⁻¹: 12, 22, 46, 49, 64, 67, 82, 101, 105, 137, 150, 167, 192, 233, 240, 248, 267, 278, 290, 295, 300, 339, 381, 402, 410, 422, 431, 445, 454, 506, 515, 547, 588, 597, 629, 670, 676, 684, 720, 747, 757, 762, 793, 820, 828, 840, 844, 850, 887, 906, 930, 974, 980, 984, 988, 994, 995, 1000, 1017, 1059, 1073, 1088, 1138, 1158, 1183, 1200, 1210, 1216, 1243, 1248, 1253, 1262, 1273, 1283, 1291, 1307, 1339, 1355, 1361, 1376, 1405, 1414, 1415, 1420, 1432, 1455, 1466, 1492, 1495, 1499, 1506, 1509, 1510, 1515, 1536, 1599, 1631, 1671, 3016, 3020, 3023, 3026, 3033, 3034, 3074, 3085, 3096, 3101, 3104, 3107, 3109, 3113, 3178, 3196, 3201, 3216, 3226
Zero-point energy: 852.3 kJ/mol
Entropy at 298.15 K (vibrations below 60 cm^-1 counted as 60): 646.5 J/(mol K)
Rotational constants (GHz): 0.506, 0.118, 0.112

C#C[C@H]1C[N@]1Br, C4H4BrN

Vibrational wavenumbers, cm⁻¹: 119, 163, 257, 323, 420, 502, 615, 645, 674, 792, 854, 933, 1028, 1107, 1126, 1142, 1233, 1391, 1489, 2184, 3141, 3179, 3244, 3464
Zero-point energy: 179.6 kJ/mol
Entropy at 298.15 K (vibrations below 60 cm^-1 counted as 60): 338.7 J/(mol K)
Rotational constants (GHz): 8.462, 1.066, 0.991

CSCCCBr, C4H9BrS

Vibrational wavenumbers, cm⁻¹: 33, 62, 144, 171, 210, 286, 351, 447, 588, 671, 746, 788, 866, 940, 974, 983, 1020, 1101, 1146, 1171, 1279, 1289, 1338, 1359, 1388, 1464, 1472, 1480, 1484, 1493, 3031, 3043, 3054, 3078, 3105, 3114, 3128, 3146, 3173
Zero-point energy: 326.7 kJ/mol
Entropy at 298.15 K (vibrations below 60 cm^-1 counted as 60): 386.6 J/(mol K)
Rotational constants (GHz): 4.900, 0.692, 0.661

C[C@H](c1cnc2c(CCO)nnnc2n1)c1nnon1, C10H10N8O2

Vibrational wavenumbers, cm⁻¹: 18, 26, 34, 45, 88, 113, 138, 166, 183, 202, 219, 237, 265, 274, 310, 345, 426, 438, 472, 488, 516, 550, 558, 570, 590, 634, 665, 676, 688, 716, 743, 758, 799, 846, 878, 887, 943, 946, 955, 958, 980, 1015, 1048, 1059, 1060, 1076, 1100, 1112, 1117, 1189, 1221, 1242, 1253, 1270, 1300, 1330, 1341, 1355, 1372, 1404, 1406, 1422, 1433, 1442, 1455, 1462, 1491, 1498, 1504, 1512, 1573, 1593, 1606, 1630, 3027, 3047, 3056, 3062, 3090, 3108, 3146, 3157, 3164, 3780
Zero-point energy: 573.5 kJ/mol
Entropy at 298.15 K (vibrations below 60 cm^-1 counted as 60): 548.4 J/(mol K)
Rotational constants (GHz): 0.843, 0.163, 0.147

ONc1ccc2ccnnc2c1C(F)F, C9H7F2N3O

Vibrational wavenumbers, cm⁻¹: 48, 71, 95, 122, 181, 190, 207, 255, 312, 339, 372, 394, 426, 431, 522, 536, 572, 578, 596, 685, 691, 725, 799, 816, 828, 834, 871, 895, 960, 982, 992, 1041, 1059, 1067, 1099, 1129, 1139, 1201, 1222, 1279, 1302, 1334, 1378, 1397, 1404, 1424, 1456, 1475, 1515, 1544, 1603, 1635, 1666, 3183, 3187, 3189, 3214, 3236, 3557, 3821
Zero-point energy: 413.2 kJ/mol
Entropy at 298.15 K (vibrations below 60 cm^-1 counted as 60): 457.5 J/(mol K)
Rotational constants (GHz): 0.991, 0.492, 0.351